Conformers, computed (gas phase, atoms numbered as in the SMILES, hydrogens last, from a machine-learned potential, ±0.4 kJ/mol):

**CN(C)CCCBr**

| conformer | shape | energy above the lowest (kJ/mol) |
| --- | --- | --- |
| 1 | C1-N2-C4-C5 -165°; N2-C4-C5-C6 56°; C4-C5-C6-Br7 66° | 0.00 |
| 2 | C1-N2-C4-C5 -171°; N2-C4-C5-C6 55°; C4-C5-C6-Br7 177° | 1.70 |
| 3 | C1-N2-C4-C5 -68°; N2-C4-C5-C6 -176°; C4-C5-C6-Br7 67° | 5.17 |
| 4 | C1-N2-C4-C5 -171°; N2-C4-C5-C6 173°; C4-C5-C6-Br7 180° | 6.41 |
| 5 | C1-N2-C4-C5 64°; N2-C4-C5-C6 -180°; C4-C5-C6-Br7 180° | 10.60 |

**COC(=O)[C@H](Br)CCBr**

| conformer | shape | energy above the lowest (kJ/mol) |
| --- | --- | --- |
| 1 | C1-O2-C3-O4 -3°; O2-C3-C5-Br6 -80°; C3-C5-C7-C8 -179°; C5-C7-C8-Br9 62° | 0.00 |
| 2 | C1-O2-C3-O4 -3°; O2-C3-C5-Br6 -81°; C3-C5-C7-C8 -62°; C5-C7-C8-Br9 -61° | 0.06 |
| 3 | C1-O2-C3-O4 -3°; O2-C3-C5-Br6 -81°; C3-C5-C7-C8 -66°; C5-C7-C8-Br9 -176° | 5.99 |
| 4 | C1-O2-C3-O4 -3°; O2-C3-C5-Br6 -84°; C3-C5-C7-C8 -177°; C5-C7-C8-Br9 177° | 6.43 |